Conformers (calculated, gas phase, atoms numbered as in the SMILES, hydrogens last, ±0.4 kJ/mol)

**C=C[C@@H]1CC[C@@]2(Cl)O[C@H](/C=N/O)NC[C@]12C(N)=O**

{"conformer": "1", "shape": "C1-C2-C3-C4 -128°; O8-C9-C10-N11 108°; C10-N11-O12-H29 -179°; C14-C15-C16-N17 115°; C15-C16-N17-H33 -175°; hydrogen bond N17-H···O8 2.06 Å", "delta_e_kj_per_mol": 0.00}
{"conformer": "2", "shape": "C1-C2-C3-C4 -133°; O8-C9-C10-N11 89°; C10-N11-O12-H29 180°; C14-C15-C16-N17 103°; C15-C16-N17-H33 -178°; C5 on C6 equatorial; Cl7 on C6 axial; C10 on C9 axial; C16 on C15 axial; C3 on C15 equatorial; hydrogen bond N17-H···O8 2.01 Å", "delta_e_kj_per_mol": 1.26}
{"conformer": "3", "shape": "C1-C2-C3-C4 -11°; O8-C9-C10-N11 90°; C10-N11-O12-H29 180°; C14-C15-C16-N17 100°; C15-C16-N17-H33 -179°; C5 on C6 equatorial; Cl7 on C6 axial; C10 on C9 axial; C16 on C15 axial; C3 on C15 equatorial; hydrogen bond N17-H···O8 2.01 Å", "delta_e_kj_per_mol": 8.20}
{"conformer": "4", "shape": "C1-C2-C3-C4 -123°; O8-C9-C10-N11 114°; C10-N11-O12-H29 179°; C14-C15-C16-N17 -51°; C15-C16-N17-H33 -169°", "delta_e_kj_per_mol": 9.26}

**C=C[C@@H]1CC[C@@]2(Cl)O[C@H](/C=N\O)NC[C@@]12C(N)=O**

{"conformer": "1", "shape": "C1-C2-C3-C4 -121°; O8-C9-C10-N11 77°; C10-N11-O12-H29 178°; C14-C15-C16-N17 -152°; C15-C16-N17-H33 174°; C5 on C6 equatorial; Cl7 on C6 axial; C10 on C9 axial; C16 on C15 equatorial; C3 on C15 axial", "delta_e_kj_per_mol": 0.00}
{"conformer": "2", "shape": "C1-C2-C3-C4 -124°; O8-C9-C10-N11 139°; C10-N11-O12-H29 -178°; C14-C15-C16-N17 -25°; C15-C16-N17-H33 -168°", "delta_e_kj_per_mol": 2.71}
{"conformer": "3", "shape": "C1-C2-C3-C4 -108°; O8-C9-C10-N11 146°; C10-N11-O12-H29 -179°; C14-C15-C16-N17 -92°; C15-C16-N17-H33 -23°; C5 on C6 axial; Cl7 on C6 equatorial; C10 on C9 equatorial; C16 on C15 axial; C3 on C15 equatorial", "delta_e_kj_per_mol": 3.46}
{"conformer": "4", "shape": "C1-C2-C3-C4 -124°; O8-C9-C10-N11 167°; C10-N11-O12-H29 -177°; C14-C15-C16-N17 -168°; C15-C16-N17-H33 173°; C5 on C6 equatorial; Cl7 on C6 axial; C10 on C9 axial; C16 on C15 equatorial; C3 on C15 axial; hydrogen bond N13-H···O12 2.26 Å", "delta_e_kj_per_mol": 4.36}
{"conformer": "5", "shape": "C1-C2-C3-C4 -13°; O8-C9-C10-N11 105°; C10-N11-O12-H29 -180°; C14-C15-C16-N17 159°; C15-C16-N17-H33 -29°", "delta_e_kj_per_mol": 9.40}

**C=C[C@@H]1CC[C@@]2(NC(=O)[C@@]34CCOC[C@@]3(S)CO4)CCCCC[C@H]12**

{"conformer": "1", "shape": "C1-C2-C3-C4 -124°; C5-C6-N7-C8 64°; C6-N7-C8-O9 1°; N7-C8-C10-C11 112°; C14-C15-S16-H40 -30°; C8 on C10 axial; O18 on C10 equatorial; S16 on C15 axial; C17 on C15 equatorial; hydrogen bond N7-H···O18 2.00 Å", "delta_e_kj_per_mol": 0.00}
{"conformer": "2", "shape": "C1-C2-C3-C4 -124°; C5-C6-N7-C8 63°; C6-N7-C8-O9 2°; N7-C8-C10-C11 112°; C14-C15-S16-H40 -29°; C8 on C10 axial; O18 on C10 equatorial; S16 on C15 axial; C17 on C15 equatorial; hydrogen bond N7-H···O18 2.00 Å", "delta_e_kj_per_mol": 0.05}
{"conformer": "3", "shape": "C1-C2-C3-C4 -123°; C5-C6-N7-C8 63°; C6-N7-C8-O9 3°; N7-C8-C10-C11 113°; C14-C15-S16-H40 171°; C8 on C10 axial; O18 on C10 equatorial; S16 on C15 axial; C17 on C15 equatorial; hydrogen bond N7-H···O18 2.00 Å", "delta_e_kj_per_mol": 4.57}
{"conformer": "4", "shape": "C1-C2-C3-C4 -124°; C5-C6-N7-C8 63°; C6-N7-C8-O9 2°; N7-C8-C10-C11 112°; C14-C15-S16-H40 172°; C8 on C10 axial; O18 on C10 equatorial; S16 on C15 axial; C17 on C15 equatorial; hydrogen bond N7-H···O18 2.01 Å", "delta_e_kj_per_mol": 4.60}
{"conformer": "5", "shape": "C1-C2-C3-C4 -2°; C5-C6-N7-C8 64°; C6-N7-C8-O9 3°; N7-C8-C10-C11 111°; C14-C15-S16-H40 171°; C8 on C10 axial; O18 on C10 equatorial; S16 on C15 axial; C17 on C15 equatorial; hydrogen bond N7-H···O18 2.02 Å", "delta_e_kj_per_mol": 7.69}

**C=C[C@@H]1CC[C@@]2(NC(=O)[C@]34CCOC[C@@]3(S)CO4)CCCCC[C@@H]12**

{"conformer": "1", "shape": "C1-C2-C3-C4 -122°; C5-C6-N7-C8 -52°; C6-N7-C8-O9 4°; N7-C8-C10-C11 -125°; C14-C15-S16-H40 -76°; hydrogen bond N7-H···O18 2.10 Å", "delta_e_kj_per_mol": 0.00}
{"conformer": "2", "shape": "C1-C2-C3-C4 -4°; C5-C6-N7-C8 59°; C6-N7-C8-O9 2°; N7-C8-C10-C11 -124°; C14-C15-S16-H40 58°; hydrogen bond N7-H···O18 2.07 Å", "delta_e_kj_per_mol": 10.19}
{"conformer": "3", "shape": "C1-C2-C3-C4 -124°; C5-C6-N7-C8 -154°; C6-N7-C8-O9 -2°; N7-C8-C10-C11 -121°; C14-C15-S16-H40 -82°; hydrogen bond N7-H···O18 2.04 Å", "delta_e_kj_per_mol": 10.60}
{"conformer": "4", "shape": "C1-C2-C3-C4 -2°; C5-C6-N7-C8 -170°; C6-N7-C8-O9 -1°; N7-C8-C10-C11 -137°; C14-C15-S16-H40 -174°; hydrogen bond N7-H···O18 2.08 Å", "delta_e_kj_per_mol": 13.79}
{"conformer": "5", "shape": "C1-C2-C3-C4 -126°; C5-C6-N7-C8 60°; C6-N7-C8-O9 -1°; N7-C8-C10-C11 -134°; C14-C15-S16-H40 -50°; hydrogen bond N7-H···O18 2.08 Å", "delta_e_kj_per_mol": 19.82}

**C=C[C@@H]1CC[C@@]2(NC(=O)[C@]34CCOC[C@@]3(S)CO4)CCCCC[C@H]12**

{"conformer": "1", "shape": "C1-C2-C3-C4 -132°; C5-C6-N7-C8 61°; C6-N7-C8-O9 -4°; N7-C8-C10-C11 -127°; C14-C15-S16-H40 159°; hydrogen bond N7-H···O18 2.12 Å", "delta_e_kj_per_mol": 0.00}
{"conformer": "2", "shape": "C1-C2-C3-C4 -124°; C5-C6-N7-C8 64°; C6-N7-C8-O9 -1°; N7-C8-C10-C11 -122°; C14-C15-S16-H40 76°; hydrogen bond N7-H···O18 2.10 Å", "delta_e_kj_per_mol": 2.05}
{"conformer": "3", "shape": "C1-C2-C3-C4 -121°; C5-C6-N7-C8 63°; C6-N7-C8-O9 -3°; N7-C8-C10-C11 -124°; C14-C15-S16-H40 161°; hydrogen bond N7-H···O18 2.09 Å", "delta_e_kj_per_mol": 4.30}
{"conformer": "4", "shape": "C1-C2-C3-C4 -128°; C5-C6-N7-C8 64°; C6-N7-C8-O9 -2°; N7-C8-C10-C11 -122°; C14-C15-S16-H40 76°; hydrogen bond N7-H···O18 2.11 Å", "delta_e_kj_per_mol": 14.83}
{"conformer": "5", "shape": "C1-C2-C3-C4 -122°; C5-C6-N7-C8 60°; C6-N7-C8-O9 -1°; N7-C8-C10-C11 -127°; C14-C15-S16-H40 -57°; hydrogen bond N7-H···O18 2.07 Å", "delta_e_kj_per_mol": 15.96}

**C=C[C@@H]1CC[C@@]2(SC)[C@@H]([C@@H]1C(=O)OC)[C@H](C)[C@]2(N)Br**

{"conformer": "1", "shape": "C1-C2-C3-C4 -17°; C5-C6-S7-C8 -71°; C9-C10-C11-O12 -151°; C10-C11-O13-C14 177°; C15-C17-N18-H40 178°; C2 on C3 axial; S7 on C6 axial; C17 on C6 axial; C15 on C9 axial; C11 on C10 equatorial", "delta_e_kj_per_mol": 0.00}
{"conformer": "2", "shape": "C1-C2-C3-C4 -142°; C5-C6-S7-C8 147°; C9-C10-C11-O12 -176°; C10-C11-O13-C14 178°; C15-C17-N18-H40 -65°; C2 on C3 axial; S7 on C6 axial; C17 on C6 axial; C15 on C9 axial; C11 on C10 equatorial", "delta_e_kj_per_mol": 0.72}
{"conformer": "3", "shape": "C1-C2-C3-C4 -120°; C5-C6-S7-C8 -68°; C9-C10-C11-O12 -99°; C10-C11-O13-C14 -177°; C15-C17-N18-H40 -64°", "delta_e_kj_per_mol": 1.90}
{"conformer": "4", "shape": "C1-C2-C3-C4 -140°; C5-C6-S7-C8 -71°; C9-C10-C11-O12 -173°; C10-C11-O13-C14 178°; C15-C17-N18-H40 -62°; C2 on C3 axial; S7 on C6 axial; C17 on C6 axial; C15 on C9 axial; C11 on C10 equatorial", "delta_e_kj_per_mol": 2.76}